Effects of one substituent (calculated, isolated molecules, 298.15 K, machine-learned potential, ±0.5 kcal/mol)

**Bond dissociation enthalpy**

substituent: molecule; product; bond dissociation enthalpy (kcal/mol)
allyl: C=CCC(CO)CC(=C)C; [CH2]C(CC=C)CC(=C)C + [OH]; 94.2
cyclopropyl: C=C(C)CC(CO)C1CC1; [CH2]C(CC(=C)C)C1CC1 + [OH]; 94.6
H: C=C(C)CCCO; [CH2]CCC(=C)C + [OH]; 94.9
4-fluorophenyl: C=C(C)CC(CO)c1ccc(F)cc1; [CH2]C(CC(=C)C)c1ccc(F)cc1 + [OH]; 94.9
cyclobutyl: C=C(C)CC(CO)C1CCC1; [CH2]C(CC(=C)C)C1CCC1 + [OH]; 95.0
4-(trifluoromethyl)phenyl: C=C(C)CC(CO)c1ccc(C(F)(F)F)cc1; [CH2]C(CC(=C)C)c1ccc(C(F)(F)F)cc1 + [OH]; 95.0
2-hydroxyethyl: C=C(C)CC(CO)CCO; [CH2]C(CCO)CC(=C)C + [OH]; 96.9

substituent: molecule; product; bond dissociation enthalpy (kcal/mol)
tert-butyl: CC(C)(C)CC#CCC#N; CC(C)(C)CC#C[CH]C#N + [H]; 82.8
dimethylamino: CN(C)CC#CCC#N; CN(C)CC#C[CH]C#N + [H]; 82.9
mercapto: N#CCC#CCS; N#C[CH]C#CCS + [H]; 83.1
aminomethyl: N#CCC#CCCN; N#C[CH]C#CCCN + [H]; 83.2
methoxy: COCC#CCC#N; COCC#C[CH]C#N + [H]; 83.5
hydroxy: N#CCC#CCO; N#C[CH]C#CCO + [H]; 83.7
methylsulfonyl: CS(=O)(=O)CC#CCC#N; CS(=O)(=O)CC#C[CH]C#N + [H]; 84.0
cyano: N#CCC#CCC#N; N#C[CH]C#CCC#N + [H]; 84.3

**Proton affinity**

substituent: molecule; product; proton affinity (kcal/mol)
fluoro: Fc1cc(C(F)(F)F)[nH]n1; Fc1cc(C(F)(F)F)[nH][nH+]1; 195.6
formyl: O=Cc1cc(C(F)(F)F)[nH]n1; O=Cc1cc(C(F)(F)F)[nH][nH+]1; 197.8
H: FC(F)(F)c1ccn[nH]1; FC(F)(F)c1cc[nH+][nH]1; 203.6
ethynyl: C#Cc1cc(C(F)(F)F)[nH]n1; C#Cc1cc(C(F)(F)F)[nH][nH+]1; 203.9
mercapto: FC(F)(F)c1cc(S)n[nH]1; FC(F)(F)c1cc(S)[nH+][nH]1; 204.1
methoxycarbonyl: COC(=O)c1cc(C(F)(F)F)[nH]n1; COC(=O)c1cc(C(F)(F)F)[nH][nH+]1; 204.9
4-fluorophenyl: Fc1ccc(-c2cc(C(F)(F)F)[nH]n2)cc1; Fc1ccc(-c2cc(C(F)(F)F)[nH][nH+]2)cc1; 208.1
hydroxymethyl: OCc1cc(C(F)(F)F)[nH]n1; OCc1cc(C(F)(F)F)[nH][nH+]1; 211.5